Relaxed molecules: calculated positions (Å); atoms in the order of the SMILES, hydrogens last

atom x y z
C1 -0.198 0.899 -1.235
C2 -0.382 1.490 -0.054
C3 0.275 1.047 1.218
C4 -0.761 0.754 2.285
C5 -1.338 1.892 3.076
C6 -0.394 0.917 3.730
C7 1.168 -0.139 1.005
C8 1.352 -0.731 -0.176
C9 0.691 -0.290 -1.448
C10 -0.083 -1.432 -2.076
C11 0.644 -2.436 -2.920
C12 -0.294 -1.447 -3.561
H13 -0.726 1.268 -2.107
H14 -1.059 2.333 0.023
H15 0.885 1.876 1.603
H16 -1.434 -0.058 2.043
H17 -2.381 1.851 3.351
H18 -0.962 2.883 2.864
H19 0.605 1.264 3.951
H20 -0.802 0.220 4.446
H21 1.667 -0.531 1.883
H22 1.999 -1.598 -0.248
H23 1.472 -0.016 -2.171
H24 -0.895 -1.808 -1.467
H25 0.336 -3.469 -2.871
H26 1.704 -2.284 -3.067
H27 -1.235 -1.814 -3.943
H28 0.146 -0.641 -4.132

Bonds of each atom but hydrogen, with their lengths:
C1: C2 1.333, C9 1.500, H13 1.084
C2: C1 1.333, C3 1.499, H14 1.084
C3: C2 1.499, C4 1.516, C7 1.500, H15 1.099
C4: C3 1.516, C5 1.501, C6 1.500, H16 1.082
C5: C4 1.501, C6 1.506, H17 1.079, H18 1.081
C6: C4 1.500, C5 1.506, H19 1.080, H20 1.079
C7: C3 1.500, C8 1.334, H21 1.083
C8: C7 1.334, C9 1.500, H22 1.084
C9: C1 1.500, C8 1.500, C10 1.516, H23 1.099
C10: C9 1.516, C11 1.500, C12 1.500, H24 1.082
C11: C10 1.500, C12 1.506, H25 1.079, H26 1.081
C12: C10 1.500, C11 1.506, H27 1.080, H28 1.081

Double bonds: C1=C2, C7=C8

C3 [C@@H]: H15, C4, C7 clockwise seen from C2

SMILES: C1=C[C@@H](C2CC2)C=C[C@H]1C1CC1

---

atom x y z
N1 -0.691 2.061 -1.593
C2 -0.146 1.124 -0.916
C3 -0.966 0.319 -0.016
C4 -0.532 -0.671 0.775
C5 0.878 -1.125 0.919
Cl6 1.047 -2.812 0.327
H7 0.002 2.523 -2.178
H8 0.917 0.891 -0.991
H9 -2.019 0.571 -0.025
H10 -1.253 -1.210 1.376
H11 1.178 -1.145 1.963
H12 1.585 -0.527 0.358

Bonds of each atom but hydrogen, with their lengths:
N1: C2 1.278, H7 1.018
C2: N1 1.278, C3 1.460, H8 1.091
C3: C2 1.460, C4 1.339, H9 1.083
C4: C3 1.339, C5 1.488, H10 1.082
C5: C4 1.488, Cl6 1.796, H11 1.086, H12 1.083
Cl6: C5 1.796

Double bonds: N1=C2, C3=C4

C3=C4 Z: C2 and C5 on the same side

SMILES: N=C/C=C\CCl

---

atom x y z
O1 -0.683 0.493 1.490
C2 -0.586 -0.257 0.532
C3 0.112 0.049 -0.731
C4 0.755 1.177 -1.074
C5 0.981 2.463 -0.313
O6 1.122 2.382 1.033
F7 -0.099 3.284 -0.655
C8 -1.212 -1.610 0.644
C9 -0.415 -2.802 0.321
O10 -1.435 -2.342 -0.557
H11 0.045 -0.733 -1.476
H12 1.158 1.207 -2.079
H13 1.867 2.962 -0.703
H14 0.417 1.807 1.380
H15 -1.989 -1.680 1.394
H16 0.596 -2.677 -0.046
H17 -0.634 -3.725 0.841

Bonds of each atom but hydrogen, with their lengths:
O1: C2 1.221
C2: O1 1.221, C3 1.475, C8 1.495
C3: C2 1.475, C4 1.343, H11 1.082
C4: C3 1.343, C5 1.511, H12 1.083
C5: C4 1.511, O6 1.356, F7 1.399, H13 1.089
O6: C5 1.356, H14 0.974
F7: C5 1.399
C8: C2 1.495, C9 1.470, O10 1.424, H15 1.082
C9: C8 1.470, O10 1.422, H16 1.083, H17 1.082
O10: C8 1.424, C9 1.422

Double bonds: O1=C2, C3=C4

C5 [C@H]: H13, O6, F7 anticlockwise seen from C4
C3=C4 Z: C2 and C5 on the same side

SMILES: O=C(/C=C\[C@H](O)F)[C@@H]1CO1